**Computed isomers (gas phase, 298.15 K)**

C17H29N3O3S (±0.04 eV)

isomer	enthalpy above the lowest of these (eV)
C[C@@H]1CC[C@]2(S(=O)(=O)N[C@@H]3CCCCCN3)OCC[C@H](C#N)[C@H]2C1	1.471
NC(=O)[C@@H]1CC[C@@H](NC(=O)[C@H]2CC[C@@H]3NCCC[C@H]3C2)OCSC1	0.000

C8H9BO3 (±0.01 eV)

isomer	enthalpy above the lowest of these (eV)
C=C(/C=C\B(O)O)c1ccco1	0.028
C=C(/C=C/B(O)O)c1ccco1	0.000

C9H17NOS (±0.01 eV)

isomer	enthalpy above the lowest of these (eV)
C1CN[C@@H]2CCCSCO[C@H]2C1	0.098
C1CSCO[C@@H]2CCCN[C@@H]2C1	0.000

C7H10N2O (±0.02 eV)

isomer	enthalpy above the lowest of these (eV)
Oc1cc(C2CCC2)[nH]n1	1.704
CC(=O)Nc1ccc(C)[nH]1	0.000